# Bonds broken and formed (calculated, gas phase, 298.15 K, bond dissociation enthalpies in kcal/mol, ±0.5 kcal/mol)

OCc1cscc1S + chloromethane, CCl → methanethiol, CS + OCc1cscc1Cl
Broken: S-C in OCc1cscc1S 92.3, C-Cl in chloromethane, CCl 83.6
Formed: S-C in methanethiol, CS 74.4, C-Cl in OCc1cscc1Cl 99.0
ΔH = 175.9 - 173.4 = 2.5 kcal/mol